Calculated reaction thermochemistry (isolated molecules, 298.15 K, machine-learned potential, ±0.02 eV)

reaction: type; reaction enthalpy (eV)
- CC(=O)CS + chlorine, ClCl = CC(=O)C(S)Cl + hydrogen chloride, Cl: chlorination of a saturated carbon; -1.135
- CC(=O)CS + chlorine, ClCl = O=C(CS)CCl + hydrogen chloride, Cl: chlorination of a saturated carbon; -1.073
- CC(=O)CS + hydroxylamine, NO = CC(CS)=NO + water, O: oxime formation; -0.494
- CC(=O)CS + methylamine, CN = CN=C(C)CS + water, O: imine formation with methylamine; -0.058
- CC(=O)CS + methane, C = ethane, CC + O=CCS: exchange of groups with methane; 0.427
- CC(=O)CS + methane, C = acetaldehyde, CC=O + CCS: exchange of groups with methane; 0.368
- CC(=O)CS + water, O = CC(O)(O)CS: hydration of the carbonyl group; -0.376
- CC(=O)CS + hydrogen cyanide, C#N = CC(O)(C#N)CS: addition of hydrogen cyanide to the carbonyl group; -0.578
- CC(=O)CS(C)(=O)=O + chlorine, ClCl = CC(=O)CS(=O)(=O)CCl + hydrogen chloride, Cl: chlorination of a saturated carbon; -0.980
- CC(=O)CS(C)(=O)=O + water, O = CC(O)(O)CS(C)(=O)=O: hydration of the carbonyl group; -0.383
- CC(=O)CS(C)(=O)=O + methane, C = acetaldehyde, CC=O + CCS(C)(=O)=O: exchange of groups with methane; 0.343
- CC(=O)CS(C)(=O)=O + methanol, CO = COC(C)(O)CS(C)(=O)=O: addition of methanol to the carbonyl group; -0.537
- CC(=O)CS(C)(=O)=O + methylamine, CN = CN=C(C)CS(C)(=O)=O + water, O: imine formation with methylamine; -0.085
- CC(=O)CS(C)(=O)=O + hydrogen, [H][H] = CC(O)CS(C)(=O)=O: hydrogenation of the C=O bond; -0.716
- CC(=O)CS(C)(=O)=O + hydrogen cyanide, C#N = CC(O)(C#N)CS(C)(=O)=O: addition of hydrogen cyanide to the carbonyl group; -0.513
- CC(=O)CS(C)(=O)=O + hydroxylamine, NO = CC(CS(C)(=O)=O)=NO + water, O: oxime formation; -0.522
- CC(=O)C[N+](=O)[O-] + methane, C = acetaldehyde, CC=O + CC[N+](=O)[O-]: exchange of groups with methane; 0.208
- CC(=O)C[N+](=O)[O-] + hydrogen cyanide, C#N = CC(O)(C#N)C[N+](=O)[O-]: addition of hydrogen cyanide to the carbonyl group; -0.519
- CC(=O)C[N+](=O)[O-] + 3 hydrogen, [H][H] = CC(=O)CN + 2 water, O: reduction of the nitro group with hydrogen; -4.665
- CC(=O)C[N+](=O)[O-] + chlorine, ClCl = O=C(CCl)C[N+](=O)[O-] + hydrogen chloride, Cl: chlorination of a saturated carbon; -1.019
- CC(=O)C[N+](=O)[O-] + water, O = CC(O)(O)C[N+](=O)[O-]: hydration of the carbonyl group; -0.406
- CC(=O)C[N+](=O)[O-] + methanol, CO = COC(C)(O)C[N+](=O)[O-]: addition of methanol to the carbonyl group; -0.568
- CC(=O)C[N+](=O)[O-] + hydrogen, [H][H] = CC(O)C[N+](=O)[O-]: hydrogenation of the C=O bond; -0.826
- CC(=O)C[N+](=O)[O-] + chlorine, ClCl = CC(=O)C(Cl)[N+](=O)[O-] + hydrogen chloride, Cl: chlorination of a saturated carbon; -0.982
- CC(=O)NCC(=O)CF + methane, C = CC(=O)NCC=O + CCF: exchange of groups with methane; 0.241
- CC(=O)NCC(=O)CF + chlorine, ClCl = O=C(CF)CNC(=O)CCl + hydrogen chloride, Cl: chlorination of a saturated carbon; -1.145
- CC(=O)NCC(=O)CF + hydrogen, [H][H] = CC(=O)NCC(O)CF: hydrogenation of the C=O bond; -0.841
- CC(=O)NCC(=O)CF + methane, C = CCNC(C)=O + O=CCF: exchange of groups with methane; 0.459
- CC(=O)NCC(=O)CF + water, O = acetic acid, CC(=O)O + NCC(=O)CF: hydrolysis of the C(=O)-N bond; 0.248
- CC(=O)NCC(=O)CF + chlorine, ClCl = CC(=O)NCC(=O)C(F)Cl + hydrogen chloride, Cl: chlorination of a saturated carbon; -1.187
- CC(=O)NCC(=O)CF + hydrogen cyanide, C#N = CC(=O)NCC(O)(C#N)CF: addition of hydrogen cyanide to the carbonyl group; -0.663
- CC(=O)NCC(=O)CF + water, O = CC(=O)NCC(O)(O)CF: hydration of the carbonyl group; -0.447